Electron affinities of radicals, computed (isolated molecules, 298.15 K, machine-learned potential, ±3 kJ/mol)

radical: anion | electron affinity (kJ/mol)
- O=C[C]1C=CCCC1: O=C[C-]1C=CCCC1 | 162
- CC(=O)Nc1ccc2c(c1)C([NH])NC(C(O)c1ncon1)C2: CC(=O)Nc1ccc2c(c1)C([NH-])NC(C(O)c1ncon1)C2 | 176
- [CH2]C(=O)Nc1coc(Cc2ccccc2)n1: [CH2-]C(=O)Nc1coc(Cc2ccccc2)n1 | 183
- [CH2]C(=O)Nc1ccc2c(c1)C(N)NC(C(O)c1ncon1)C2: [CH2-]C(=O)Nc1ccc2c(c1)C(N)NC(C(O)c1ncon1)C2 | 199
- CC(=O)Nc1ccc2c(c1)C(N)[N]C(C(O)c1ncon1)C2: CC(=O)Nc1ccc2c(c1)C(N)[N-]C(C(O)c1ncon1)C2 | 203
- [CH2]C(=O)N1CCC(CO)CC1=O: [CH2-]C(=O)N1CCC(CO)CC1=O | 204
- [CH2]C(=O)OCCC(C)[N+](=O)[O-]: [CH2-]C(=O)OCCC(C)[N+](=O)[O-] | 205
- CC(=O)N1CCC(CO)[CH]C1=O: CC(=O)N1CCC(CO)[CH-]C1=O | 223
- CC(=O)N1CCC(C[O])CC1=O: CC(=O)N1CCC(C[O-])CC1=O | 245
- [CH2]C(=O)Oc1ccnc(Cc2ccccc2)n1: [CH2-]C(=O)Oc1ccnc(Cc2ccccc2)n1 | 253
- [CH2]C(=O)CSSCC(F)F: [CH2-]C(=O)CSSCC(F)F | 253
- CC(=O)[N]c1coc(Cc2ccccc2)n1: CC(=O)[N-]c1coc(Cc2ccccc2)n1 | 262
- CC(=O)[CH]SSCC(F)F: CC(=O)[CH-]SSCC(F)F | 263
- CC(=O)Nc1ccc2c(c1)C(N)NC(C([O])c1ncon1)C2: CC(=O)Nc1ccc2c(c1)C(N)NC(C([O-])c1ncon1)C2 | 275
- CC(=O)[N]c1ccc2c(c1)C(N)NC(C(O)c1ncon1)C2: CC(=O)[N-]c1ccc2c(c1)C(N)NC(C(O)c1ncon1)C2 | 276